Enthalpies of isomers (computed, isolated molecules, 298.15 K)

C6H12FNO (±0.018 eV)

| isomer | relative enthalpy (eV) |
| --- | --- |
| CC(=O)CC[C@@H](F)CN | 0.000 |
| CC(=O)C[C@@H](CN)CF | 0.158 |
| NC[C@@H](CC=O)CCF | 0.511 |

C9H15NO2 (±0.01 eV)

| isomer | relative enthalpy (eV) |
| --- | --- |
| O=[N+]([O-])[C@@H]1CCC[C@@H]2CCC[C@H]21 | 0.000 |
| O=[N+]([O-])[C@@H]1CCC[C@H]2CCC[C@H]21 | 0.030 |
| O=[N+]([O-])[C@@H]1CCC[C@@H]2CCC[C@@H]21 | 0.044 |
| O=[N+]([O-])[C@@H]1CCC[C@H]2CCC[C@@H]21 | 0.095 |

C9H14Si (±0.02 eV)

| isomer | relative enthalpy (eV) |
| --- | --- |
| C=C(C)[C@H]1C=C[C@@H]([SiH3])C=C1 | 0.000 |
| C=CC[C@H]1C=C[C@@H]([SiH3])C=C1 | 0.140 |
| [SiH3][C@H]1C=C[C@@H](C2CC2)C=C1 | 0.394 |

C13H21BrO2 (±0.011 eV)

| isomer | relative enthalpy (eV) |
| --- | --- |
| C#C[C@@H]1C[C@H](C)[C@@](C)(Br)C[C@H]1OCOCC | 0.000 |
| C#C[C@@H]1C[C@@H](C)[C@](C)(Br)C[C@@H]1OCOCC | 0.012 |
| C#C[C@@H]1C[C@@H](C)[C@@](C)(Br)C[C@H]1OCOCC | 0.071 |
| C#C[C@@H]1C[C@H](C)[C@](C)(Br)C[C@@H]1OCOCC | 0.078 |

C13H18O2 (±0.03 eV)

| isomer | relative enthalpy (eV) |
| --- | --- |
| CC(C)(C)COC(=O)Cc1ccccc1 | 0.000 |
| CC(C)CC(=O)OCCc1ccccc1 | 0.072 |
| CC(=O)OC[C@@H](C)CCc1ccccc1 | 0.105 |
| COC(=O)C[C@@H](C)CCc1ccccc1 | 0.229 |

C14H10N4O (±0.04 eV)

| isomer | relative enthalpy (eV) |
| --- | --- |
| O=C(Nc1ccc2nccnc2c1)c1ccccn1 | 0.000 |
| O=C(Nc1ccnc2nnccc12)c1ccccc1 | 1.194 |
| C=Cn1cncc1C(=O)c1cccc2cnncc12 | 2.200 |
| C#Cc1ccccc1[C@@H](O)n1cnc2cnncc21 | 3.196 |
| C=Cc1cc(C=C)c(C#Cn2cnnn2)c(C=O)c1 | 5.234 |

C6H11NO (±0.016 eV)

| isomer | relative enthalpy (eV) |
| --- | --- |
| C=CC[C@@H](N)CC=O | 0.000 |
| C#CC[C@@H](N)CCO | 0.909 |
| C#CC[C@@H](N)COC | 1.374 |
| C#C[C@@H](N)CCOC | 1.486 |

C8H17NO2 (±0.009 eV)

| isomer | relative enthalpy (eV) |
| --- | --- |
| CC(C)(C)C/C(CCO)=N\O | 0.000 |
| CC(C)(C)C/C(CCO)=N/O | 0.051 |